## Calculated heats of reaction (gas phase, 298.15 K, ±0.6 kcal/mol)

reaction	ΔH (kcal/mol)
C1CC2OCSCC2N1 + ClCl = ClC1SCOC2CCNC21 + Cl	-26.1
C1CC2OCSCC2O1 + ClCl = ClC12CCOC1CSCO2 + Cl	-33.9
C1CC2SC2CCS1 + ClCl = ClC1CC2SC2CCS1 + Cl	-29.1